Effects of one substituent (computed, isolated molecules, 298.15 K, ±0.5 kcal/mol):

Bond dissociation enthalpy:

substituent	molecule	product	bond dissociation enthalpy (kcal/mol)
H	NCC(=O)NCC1CC1	[NH]CC(=O)NCC1CC1 + [H]	99.6
hydroxymethyl	NC(CO)C(=O)NCC1CC1	[NH]C(CO)C(=O)NCC1CC1 + [H]	101.1
benzyl	NC(Cc1ccccc1)C(=O)NCC1CC1	[NH]C(Cc1ccccc1)C(=O)NCC1CC1 + [H]	101.2
acetyl	CC(=O)C(N)C(=O)NCC1CC1	CC(=O)C([NH])C(=O)NCC1CC1 + [H]	102.3
acetamido	CC(=O)NC(N)C(=O)NCC1CC1	CC(=O)NC([NH])C(=O)NCC1CC1 + [H]	103.3

Deprotonation enthalpy:

substituent	molecule	product	deprotonation enthalpy (kcal/mol)
cyano	N#CC(O)C(=O)OCCl	N#CC([O-])C(=O)OCCl	342.4
formyl	O=CC(O)C(=O)OCCl	O=CC([O-])C(=O)OCCl	352.5
acetyl	CC(=O)C(O)C(=O)OCCl	CC(=O)C([O-])C(=O)OCCl	355.2
ethyl	CCC(O)C(=O)OCCl	CCC([O-])C(=O)OCCl	359.6
H	O=C(CO)OCCl	O=C(C[O-])OCCl	360.1

Imine formation with methylamine with CN:

substituent	molecule	product	reaction enthalpy (kcal/mol)
cyano	N#CCC(=O)C(O)C(=O)O	CN=C(CC#N)C(O)C(=O)O + O	-4.8
hydroxy	O=C(O)C(O)C(=O)CO	CN=C(CO)C(O)C(=O)O + O	-3.8
vinyl	C=CCC(=O)C(O)C(=O)O	C=CCC(=NC)C(O)C(=O)O + O	-3.1
4-methylphenyl	Cc1ccc(CC(=O)C(O)C(=O)O)cc1	CN=C(Cc1ccc(C)cc1)C(O)C(=O)O + O	-2.2
dimethylphosphino	CP(C)CC(=O)C(O)C(=O)O	CN=C(CP(C)C)C(O)C(=O)O + O	-1.2